Reaction enthalpies from bond strengths, computed (isolated molecules, 298.15 K, bond dissociation enthalpies in kcal/mol, ±0.5 kcal/mol)

2-isopropenylpyridine, C=C(C)c1ccccn1 + hydrogen chloride, Cl → C=C(C)c1ccc(Cl)cn1 + hydrogen, [H][H]; broken C-H in 2-isopropenylpyridine, C=C(C)c1ccccn1 113.6, Cl-H in hydrogen chloride, Cl 103.0; formed C-Cl in C=C(C)c1ccc(Cl)cn1 97.1, H-H in hydrogen, [H][H] 104.1; ΔH 216.6 - 201.2 = 15.4 kcal/mol